Computed electron affinities of radicals (gas phase, 298.15 K, ±0.4 kcal/mol)

radical	anion	electron affinity (kcal/mol)
O=C(O)[C]1C2C=CC12	O=C(O)[C-]1C2C=CC12	41.5
O=C[C]1C2C=CC12	O=C[C-]1C2C=CC12	41.6
[O]CC1C2C=CC21	[O-]CC1C2C=CC21	46.6
[O]C(=O)C1C2C=CC21	O=C([O-])C1C2C=CC21	81.8